# Reaction enthalpies from bond strengths (calculated, gas phase, 298.15 K, bond dissociation enthalpies in kJ/mol, ±2 kJ/mol)

N#CN1CCC(C(N)=O)CC1 + Cl -> N#CN1CCC(Cl)(C(N)=O)CC1 + [H][H]: ΔH 53 kJ/mol
  broken: C-H in N#CN1CCC(C(N)=O)CC1 389, Cl-H in Cl 431
  formed: C-Cl in N#CN1CCC(Cl)(C(N)=O)CC1 332, H-H in [H][H] 435

C=C(C)[SiH2]CCl + Br -> CBr + C=C[SiH2]CCl: ΔH 31 kJ/mol
  broken: C-C in C=C(C)[SiH2]CCl 389, Br-H in Br 365
  formed: C-Br in CBr 294, C-H in C=C[SiH2]CCl 429

C#CCC(C)(C)CO + OO -> C#CCO + CC(C)(O)CO: ΔH -211 kJ/mol
  broken: C-C in C#CCC(C)(C)CO 326, O-O in OO 210
  formed: C-O in C#CCO 337, C-O in CC(C)(O)CO 410

Cc1cnc([N+](=O)[O-])nc1 + N -> NCc1cnc([N+](=O)[O-])nc1 + [H][H]: ΔH 81 kJ/mol
  broken: C-H in Cc1cnc([N+](=O)[O-])nc1 377, N-H in N 449
  formed: C-N in NCc1cnc([N+](=O)[O-])nc1 310, H-H in [H][H] 435